Calculated bonds broken and formed (isolated molecules, 298.15 K, bond dissociation enthalpies in kJ/mol, ±3 kJ/mol):

CC(=O)Nc1cc(Cc2ccccc2)[nH]n1 + methane, C -> toluene, Cc1ccccc1 + CC(=O)Nc1cc(C)[nH]n1
Broken: C-C in CC(=O)Nc1cc(Cc2ccccc2)[nH]n1 381, C-H in methane, C 438
Formed: C-C in toluene, Cc1ccccc1 431, C-H in CC(=O)Nc1cc(C)[nH]n1 375
ΔH = 819 - 806 = 13 kJ/mol

CCc1ccc2cc(C(F)(F)F)oc2c1 + chlorine, ClCl -> FC(F)(F)c1cc2ccc(Cl)cc2o1 + chloroethane, CCCl
Broken: C-C in CCc1ccc2cc(C(F)(F)F)oc2c1 430, Cl-Cl in chlorine, ClCl 242
Formed: C-Cl in FC(F)(F)c1cc2ccc(Cl)cc2o1 404, C-Cl in chloroethane, CCCl 354
ΔH = 672 - 758 = -86 kJ/mol